**Tautomeric equilibria, calculated (isolated molecules, 298.15 K, machine-learned potential, ±0.03 eV)**

tautomer A: tautomer B, ΔH (A to B) (eV), ΔG (A to B) (eV)
NC(=O)C1C=Nc2cc(C3CC3)ccc21: NC(=O)c1c[nH]c2cc(C3CC3)ccc12, -0.501, -0.496
N=C(O)c1c[nH]c2cc(C3CC3)ccc12: NC(=O)c1c[nH]c2cc(C3CC3)ccc12, -0.466, -0.477
NC(O)=C1C=Nc2cc(C3CC3)ccc21: NC(=O)c1c[nH]c2cc(C3CC3)ccc12, -0.954, -0.955
N=C(O)C1C=Nc2cc(C3CC3)ccc21: NC(=O)c1c[nH]c2cc(C3CC3)ccc12, -1.071, -1.073
NC(O)=C1C=Nc2cc(Cl)ccc21: NC(=O)c1c[nH]c2cc(Cl)ccc12, -0.946, -0.938
N=C(O)C1C=Nc2cc(Cl)ccc21: NC(=O)c1c[nH]c2cc(Cl)ccc12, -1.070, -1.072
NC(=O)C1C=Nc2cc(Cl)ccc21: NC(=O)c1c[nH]c2cc(Cl)ccc12, -0.548, -0.533
N=C(O)c1c[nH]c2cc(Cl)ccc12: NC(=O)c1c[nH]c2cc(Cl)ccc12, -0.482, -0.488
NC(O)=C1C=Nc2cc(N)ccc21: NC(=O)c1c[nH]c2cc(N)ccc12, -0.968, -0.962
N=C(O)c1c[nH]c2cc(N)ccc12: NC(=O)c1c[nH]c2cc(N)ccc12, -0.479, -0.484
NC(=O)C1C=Nc2cc(N)ccc21: NC(=O)c1c[nH]c2cc(N)ccc12, -0.483, -0.471
N=C(O)C1C=Nc2cc(N)ccc21: NC(=O)c1c[nH]c2cc(N)ccc12, -1.010, -1.014
N=C(O)c1c[nH]c2cc([N+](=O)[O-])ccc12: NC(=O)c1c[nH]c2cc([N+](=O)[O-])ccc12, -0.488, -0.494
NC(=O)C1C=Nc2cc([N+](=O)[O-])ccc21: NC(=O)c1c[nH]c2cc([N+](=O)[O-])ccc12, -0.620, -0.606
NC(O)=C1C=Nc2cc([N+](=O)[O-])ccc21: NC(=O)c1c[nH]c2cc([N+](=O)[O-])ccc12, -0.934, -0.924
N=C(O)C1C=Nc2cc([N+](=O)[O-])ccc21: NC(=O)c1c[nH]c2cc([N+](=O)[O-])ccc12, -1.139, -1.142
N=C(O)c1ccc2c(c1)N=CC2C(=O)O: NC(=O)c1ccc2c(C(=O)O)c[nH]c2c1, -1.280, -1.286
N=C(O)c1ccc2c(C(=O)O)c[nH]c2c1: NC(=O)c1ccc2c(C(=O)O)c[nH]c2c1, -0.502, -0.515
NC(=O)C1C=CC2=C(C(=O)O)C=NC2=C1: NC(=O)c1ccc2c(C(=O)O)c[nH]c2c1, -1.532, -1.512
NC(=O)c1ccc2c(c1)N=CC2C(=O)O: NC(=O)c1ccc2c(C(=O)O)c[nH]c2c1, -0.783, -0.775
NC(O)=c1ccc2c(c1)N=CC=2C(F)(F)F: NC(=O)c1ccc2c(C(F)(F)F)c[nH]c2c1, -1.533, -1.528
N=C(O)c1ccc2c(C(F)(F)F)c[nH]c2c1: NC(=O)c1ccc2c(C(F)(F)F)c[nH]c2c1, -0.502, -0.515
NC(=O)C1C=CC2=C(C(F)(F)F)C=NC2=C1: NC(=O)c1ccc2c(C(F)(F)F)c[nH]c2c1, -1.529, -1.517
N=C(O)C1C=CC2=C(C(F)(F)F)C=NC2=C1: NC(=O)c1ccc2c(C(F)(F)F)c[nH]c2c1, -2.067, -2.070
N=C(O)C1=c2ccc(=C(N)O)cc2N=C1: NC(=O)c1ccc2c(C(N)=O)c[nH]c2c1, -1.973, -1.965
N=C(O)c1ccc2c(C(N)=O)c[nH]c2c1: NC(=O)c1ccc2c(C(N)=O)c[nH]c2c1, -0.502, -0.508
N=C(O)C1C=CC2=C(C(N)=O)C=NC2=C1: NC(=O)c1ccc2c(C(N)=O)c[nH]c2c1, -2.046, -2.039
NC(=O)C1=C2C=CC(C(N)=O)C=C2N=C1: NC(=O)c1ccc2c(C(N)=O)c[nH]c2c1, -1.476, -1.447
NC(=O)c1ccc2c(c1)N=CC2CO: NC(=O)c1ccc2c(CO)c[nH]c2c1, -0.490, -0.506
N=C(O)c1ccc2c(CO)c[nH]c2c1: NC(=O)c1ccc2c(CO)c[nH]c2c1, -0.499, -0.511
NC(O)=c1ccc2c(c1)N=CC=2CO: NC(=O)c1ccc2c(CO)c[nH]c2c1, -1.603, -1.590
NC(=O)C1C=CC2=C(CO)C=NC2=C1: NC(=O)c1ccc2c(CO)c[nH]c2c1, -1.468, -1.451